# Geometry and vibrations, calculated (isolated molecules, Å, at the energy minimum)

## CN(c1nnc(Br)c(C(N)=O)n1)S(=O)(=O)c1ncno1, C7H6BrN7O4S

26
C7H6BrN7O4S
S 1.807 -0.613 1.173
O 2.349 0.666 0.896
H -1.087 3.793 0.445
N -1.221 0.791 3.133
H 0.060 2.485 0.432
C 0.510 -0.649 -1.104
H 2.157 -2.881 -1.361
N -0.712 -1.165 2.118
Br -1.870 1.484 -4.216
C -1.361 2.462 -1.052
H -2.583 -0.774 3.136
N 0.286 -1.233 -2.276
H 2.119 -3.162 0.395
O 2.516 -1.584 1.924
C -1.616 -0.414 2.834
C 1.572 -2.772 -0.454
N 0.002 0.514 -0.697
O 0.060 0.860 2.569
N -0.691 2.989 -0.007
N -0.449 -0.563 -3.159
C -0.944 0.624 -2.842
C -0.744 1.174 -1.562
C 0.261 -0.325 2.002
N 1.316 -1.345 -0.211
O -2.362 2.931 -1.550
H 0.625 -3.292 -0.567

Harmonic vibrations (cm^-1): 19, 33, 45, 56, 58, 72, 93, 122, 142, 155, 179, 204, 211, 257, 307, 309, 337, 344, 364, 383, 387, 404, 428, 442, 502, 545, 578, 597, 631, 644, 654, 680, 701, 728, 781, 825, 844, 898, 924, 964, 967, 1003, 1076, 1091, 1116, 1145, 1159, 1170, 1198, 1210, 1241, 1258, 1298, 1323, 1401, 1427, 1459, 1477, 1485, 1498, 1516, 1550, 1565, 1594, 1618, 1778, 3078, 3160, 3203, 3278, 3588, 3728
Zero-point energy: 428 kJ/mol
Entropy at 298.15 K (vibrations below 60 cm^-1 counted as 60): 593.2 J/(mol K)
Rotational constants (GHz): 0.475, 0.171, 0.142

## CN(c1nnc(C(N)=O)n1CCO)[C@@H]1C[C@@H](B(O)O)[C@H]2CC[C@H]21, C13H22BN5O4

45
C13H22BN5O4
H -2.145 -2.168 3.103
N -0.220 -0.822 -2.448
N 1.017 -0.766 -0.367
B -2.007 0.764 2.516
C 2.346 -1.370 -0.512
H 1.491 -2.401 1.681
C -0.001 -1.657 0.240
C -0.851 -0.103 1.882
H -0.671 1.996 -0.575
H 1.761 2.884 -1.975
C 1.730 2.024 -1.315
O -0.255 2.675 -0.034
C -1.245 -0.826 0.579
C 0.430 -2.184 1.608
C 0.581 -0.241 -1.583
C -0.481 -3.319 2.138
C 1.134 2.383 0.039
O 1.092 3.256 -3.964
C -0.174 -1.214 2.682
H -0.445 2.853 -5.920
H -0.226 -2.479 -0.448
H 2.964 -0.726 -1.134
H -0.875 -2.653 4.224
N -0.403 0.057 -3.481
N 0.935 1.013 -2.015
H 2.827 -1.463 0.457
C 0.293 1.136 -3.216
H 0.065 -4.165 2.551
H -0.058 0.597 1.609
C 0.364 2.294 -4.148
H 0.520 -0.826 3.425
H -1.521 2.391 1.536
H 1.319 1.579 0.750
H -0.985 1.302 -5.309
H -3.533 0.872 3.689
H 2.292 -2.356 -0.986
H -1.192 -3.697 1.403
H -2.086 -1.500 0.755
H -1.545 -0.163 -0.232
H 2.743 1.650 -1.172
N -0.461 2.153 -5.203
C -1.079 -2.362 3.196
H 1.621 3.288 0.396
O -2.181 2.071 2.165
O -2.883 0.222 3.412

Harmonic vibrations (cm^-1): 29, 39, 47, 54, 74, 82, 92, 96, 110, 116, 140, 161, 187, 190, 208, 231, 250, 254, 280, 290, 316, 318, 326, 333, 354, 400, 431, 444, 485, 513, 544, 579, 588, 598, 609, 640, 676, 684, 689, 721, 743, 758, 772, 776, 787, 793, 819, 869, 875, 880, 908, 939, 959, 967, 975, 980, 999, 1021, 1031, 1041, 1077, 1097, 1106, 1108, 1108, 1116, 1120, 1130, 1144, 1168, 1175, 1191, 1216, 1225, 1231, 1234, 1250, 1260, 1267, 1275, 1292, 1304, 1323, 1324, 1332, 1356, 1359, 1378, 1384, 1394, 1414, 1426, 1432, 1445, 1454, 1485, 1492, 1495, 1500, 1504, 1511, 1514, 1518, 1529, 1559, 1618, 1759, 3004, 3022, 3054, 3057, 3065, 3070, 3076, 3078, 3087, 3100, 3100, 3108, 3122, 3123, 3139, 3145, 3162, 3587, 3730, 3737, 3798, 3843
Zero-point energy: 986 kJ/mol
Entropy at 298.15 K (vibrations below 60 cm^-1 counted as 60): 653.2 J/(mol K)
Rotational constants (GHz): 0.452, 0.172, 0.149